# Bonds broken and formed, calculated (gas phase, 298.15 K, bond dissociation enthalpies in kcal/mol, from a machine-learned potential, ±0.6 kcal/mol)

CN(C)c1cccc(C(=O)NCBr)c1 + hydrogen, [H][H] → dimethylamine, CNC + O=C(NCBr)c1ccccc1
Broken: N-C in CN(C)c1cccc(C(=O)NCBr)c1 95.9, H-H in hydrogen, [H][H] 104.1
Formed: N-H in dimethylamine, CNC 93.8, C-H in O=C(NCBr)c1ccccc1 113.0
ΔH = 200.0 - 206.8 = -6.8 kcal/mol

O=[N+]([O-])c1ccc(C(Cl)CO)cc1 + ammonia, N → NC(Cl)c1ccc([N+](=O)[O-])cc1 + methanol, CO
Broken: C-C in O=[N+]([O-])c1ccc(C(Cl)CO)cc1 74.2, N-H in ammonia, N 107.2
Formed: C-N in NC(Cl)c1ccc([N+](=O)[O-])cc1 76.0, C-H in methanol, CO 96.0
ΔH = 181.4 - 172.0 = 9.4 kcal/mol

[N-]=[N+]=CC1CC(C=O)CO1 + hydrogen peroxide, OO → formic acid, O=CO + [N-]=[N+]=CC1CC(O)CO1
Broken: C-C in [N-]=[N+]=CC1CC(C=O)CO1 81.4, O-O in hydrogen peroxide, OO 50.1
Formed: C-O in formic acid, O=CO 109.2, C-O in [N-]=[N+]=CC1CC(O)CO1 93.9
ΔH = 131.5 - 203.1 = -71.6 kcal/mol

NCc1cccc2cc(O)[nH]c12 + chlorine, ClCl → NCl + Oc1cc2cccc(CCl)c2[nH]1
Broken: N-C in NCc1cccc2cc(O)[nH]c12 75.6, Cl-Cl in chlorine, ClCl 57.8
Formed: N-Cl in NCl 61.3, C-Cl in Oc1cc2cccc(CCl)c2[nH]1 72.4
ΔH = 133.4 - 133.7 = -0.3 kcal/mol